**Calculated geometry (isolated molecules, Å, at the energy minimum)**

32
C10H21N
H 1.7294 1.0876 0.3221
H 0.9104 -1.9835 -0.1522
H 1.4195 2.0627 -2.6456
H -1.3231 -0.9080 3.3600
H -0.5639 -2.5386 1.6650
H -1.0928 -0.3725 -1.6827
H 2.4028 -0.4783 -0.1128
H -1.2741 2.0383 2.5325
H -0.0317 1.2287 3.4905
C 1.4149 -0.6371 -2.6593
N -0.6583 -0.4472 1.4636
C -1.0882 1.2202 3.2269
C 0.5574 1.6277 -2.1382
H -1.9856 -1.9501 0.7764
H -1.9870 0.5760 0.1782
H -1.6734 1.4097 4.1257
C -0.1412 -1.7882 -0.3571
H -2.5388 -0.1171 2.3532
C -1.4675 -0.1184 2.6208
C 2.0482 0.4693 -0.5168
H -0.4946 -2.5465 -1.0532
H 2.8942 0.9627 -0.9981
C -0.9083 -1.7870 0.9553
H -0.2460 1.5214 -2.8695
C -0.9036 0.4154 0.3129
C -0.3327 -0.3531 -0.8974
H 0.2298 2.3359 -1.3767
H -0.4443 1.3915 0.4569
C 0.9243 0.2722 -1.5329
H 1.7143 -1.6152 -2.2828
H 2.2773 -0.1929 -3.1583
H 0.6325 -0.7856 -3.4062
SMILES: CCN1CC[C@H](C(C)(C)C)C1

37
C11H18N6O2
H -2.8764 2.1344 2.4885
O 4.9870 -2.0002 0.1107
H 0.4048 -2.3501 -2.6221
H -1.6944 1.5190 3.6403
N -2.9311 -2.1690 1.7675
C -0.6086 -1.9514 -2.5905
N -3.0427 -1.0553 2.4456
H -0.5421 3.9059 -0.4042
H -3.3893 1.0251 3.7755
C -1.4894 0.0080 1.1212
N 3.5909 -1.8171 0.1090
N 0.9419 2.4470 -0.3464
C 0.3987 1.6452 0.7081
H 1.0933 -2.2624 -0.4087
H 1.2536 -1.1438 0.9431
C -0.3145 -0.6364 -0.4526
H 0.0490 0.1036 -2.4192
C -2.5918 1.2618 3.0770
H -0.9696 -1.8885 -3.6149
N -0.6127 0.6798 0.2715
C -2.3466 0.0874 2.1919
C -0.0509 3.2113 -1.0858
H 4.0185 -0.2793 -1.2294
C -1.3854 -1.2126 0.4699
H -1.6442 -0.1433 -2.0208
H 5.0935 -2.7389 0.7125
C 3.2949 -0.8563 -0.6675
H 1.4880 1.8636 -0.9650
O 2.0239 -0.4668 -0.8580
H 0.4507 3.7957 -1.8534
H -1.2382 -2.6593 -2.0513
H -0.1008 2.2923 1.4315
N -2.0584 -2.2965 0.7214
C 1.0437 -1.2110 -0.1258
H 1.2261 1.1424 1.2165
H -0.8231 2.5944 -1.5551
C -0.6483 -0.5787 -1.9312
SMILES: CC[C@]1(CO/C=N/O)c2nnnc(C)c2N1CNC